## Computed conformers of CC(C)(C)/C=C\C[N+](=O)[O-] (isolated molecules, atoms numbered as in the SMILES, hydrogens last, from a machine-learned potential, ±0.004 eV)

{"conformer": "1", "shape": "C1-C2-C5-C6 -13°; C5-C6-C7-N8 -97°; C6-C7-N8-O9 92°", "relative_energy_ev": 0.000}
{"conformer": "2", "shape": "C1-C2-C5-C6 -180°; C5-C6-C7-N8 118°; C6-C7-N8-O9 -112°", "relative_energy_ev": 0.005}
{"conformer": "3", "shape": "C1-C2-C5-C6 121°; C5-C6-C7-N8 179°; C6-C7-N8-O9 88°", "relative_energy_ev": 0.071}